## Bond dissociation enthalpies of CN(C)c1nc(C=O)cs1 (computed, isolated molecules, 298.15 K, from a machine-learned potential, ±0.5 kcal/mol)

{"bond": "C-N", "radicals_formed": "methyl radical, [CH3] + C[N]c1nc(C=O)cs1", "bond_dissociation_enthalpy_kcal_per_mol": 71.2}
{"bond": "C-N", "radicals_formed": "C[N]C + O=Cc1cs[c]n1", "bond_dissociation_enthalpy_kcal_per_mol": 100.7}
{"bond": "C-C", "radicals_formed": "CN(C)c1n[c]cs1 + formyl radical, [CH]=O", "bond_dissociation_enthalpy_kcal_per_mol": 100.5}
{"bond": "C-H", "radicals_formed": "[CH2]N(C)c1nc(C=O)cs1 + hydrogen atom, [H]", "bond_dissociation_enthalpy_kcal_per_mol": 91.4}
{"bond": "C-H", "radicals_formed": "CN(C)c1nc([C]=O)cs1 + hydrogen atom, [H]", "bond_dissociation_enthalpy_kcal_per_mol": 92.1}
{"bond": "C-H", "radicals_formed": "CN(C)c1nc(C=O)[c]s1 + hydrogen atom, [H]", "bond_dissociation_enthalpy_kcal_per_mol": 120.0}